**Electron affinities of radicals, computed (gas phase, 298.15 K, ±0.5 kcal/mol)**

| radical | anion | electron affinity (kcal/mol) |
| --- | --- | --- |
| O=NC(CO)C[CH]C(=O)O | O=NC(CO)C[CH-]C(=O)O | 50.6 |
| [O]CCC(CO)N=O | O=NC(CO)CC[O-] | 68.8 |
| [O]CC(CCO)N=O | O=NC(C[O-])CCO | 74.1 |
| [O]C(=O)CCC(CO)N=O | O=NC(CO)CCC(=O)[O-] | 94.4 |